## Computed vibrations (isolated molecules, harmonic)

### NCc1nnc(/C=N/c2cocn2)[nH]1, C7H8N6O

Vibrational wavenumbers, cm⁻¹: 41, 56, 67, 82, 143, 157, 201, 257, 278, 344, 358, 418, 474, 535, 626, 645, 672, 695, 710, 734, 747, 781, 856, 867, 870, 923, 989, 994, 999, 1038, 1045, 1061, 1088, 1102, 1148, 1181, 1196, 1241, 1300, 1308, 1326, 1351, 1404, 1449, 1496, 1511, 1525, 1571, 1586, 1637, 1667, 1667, 3044, 3087, 3141, 3283, 3312, 3513, 3602, 3651
Zero-point energy: 437.0 kJ/mol
Entropy at 298.15 K (vibrations below 60 cm^-1 counted as 60): 460.7 J/(mol K)
Rotational constants (GHz): 2.066, 0.276, 0.245

### NCc1nnc(F)cc1C(F)F, C6H6F3N3

Vibrational wavenumbers, cm⁻¹: 38, 79, 115, 154, 182, 227, 272, 297, 355, 385, 424, 464, 506, 555, 582, 622, 696, 763, 775, 837, 880, 928, 981, 1009, 1065, 1099, 1110, 1172, 1173, 1188, 1233, 1289, 1338, 1379, 1401, 1417, 1433, 1474, 1514, 1603, 1650, 1662, 3053, 3111, 3150, 3238, 3506, 3592
Zero-point energy: 334.8 kJ/mol
Entropy at 298.15 K (vibrations below 60 cm^-1 counted as 60): 424.8 J/(mol K)
Rotational constants (GHz): 1.275, 0.763, 0.520

### NCc1nnc(NS(=O)(=O)[C@H]2NCC[C@H]3CCCC[C@H]32)[nH]1, C12H22N6O2S

Vibrational wavenumbers, cm⁻¹: 21, 33, 43, 76, 96, 104, 130, 151, 164, 174, 208, 225, 245, 263, 273, 298, 308, 336, 344, 357, 370, 376, 410, 461, 485, 487, 524, 528, 568, 610, 627, 641, 661, 679, 713, 728, 780, 798, 803, 816, 850, 865, 866, 876, 901, 913, 928, 951, 990, 992, 1006, 1024, 1030, 1039, 1058, 1066, 1069, 1071, 1103, 1115, 1120, 1156, 1168, 1181, 1184, 1194, 1213, 1218, 1233, 1260, 1278, 1292, 1307, 1311, 1323, 1330, 1332, 1351, 1356, 1363, 1374, 1389, 1391, 1406, 1412, 1415, 1419, 1424, 1455, 1484, 1489, 1496, 1503, 1504, 1509, 1511, 1516, 1526, 1587, 1609, 1666, 2911, 2944, 2997, 3003, 3022, 3031, 3033, 3038, 3047, 3063, 3067, 3076, 3079, 3082, 3093, 3102, 3131, 3512, 3516, 3579, 3601, 3632
Zero-point energy: 965.6 kJ/mol
Entropy at 298.15 K (vibrations below 60 cm^-1 counted as 60): 588.5 J/(mol K)
Rotational constants (GHz): 0.391, 0.254, 0.186